## Vibrations, calculated (gas phase, harmonic)

### O=C(O)/C(=N/[C@@H]1CCOC1)C1CCCC1, C11H17NO3

Frequencies (harmonic, cm-1): 25, 33, 58, 70, 79, 118, 151, 184, 210, 265, 276, 305, 358, 379, 465, 509, 571, 587, 602, 652, 670, 706, 754, 781, 806, 839, 867, 883, 890, 913, 924, 945, 948, 962, 968, 1024, 1030, 1040, 1056, 1085, 1097, 1121, 1135, 1154, 1197, 1202, 1220, 1235, 1251, 1267, 1274, 1302, 1304, 1312, 1329, 1331, 1340, 1347, 1357, 1359, 1368, 1382, 1407, 1440, 1486, 1491, 1495, 1497, 1511, 1517, 1526, 1689, 1826, 3006, 3009, 3034, 3057, 3062, 3064, 3067, 3078, 3083, 3104, 3112, 3113, 3117, 3127, 3131, 3139, 3548
Zero-point energy: 173.8 kcal/mol
Entropy at 298.15 K (vibrations below 60 cm^-1 counted as 60): 500.7 J/(mol K)
Rotational constants (GHz): 0.975, 0.376, 0.307

### SC1=C[C@@H]1c1ccncc1, C8H7NS

Frequencies (harmonic, cm-1): 33, 68, 141, 187, 214, 318, 372, 386, 422, 529, 589, 625, 674, 676, 760, 825, 841, 885, 905, 950, 980, 1003, 1004, 1008, 1062, 1086, 1105, 1164, 1236, 1248, 1270, 1338, 1392, 1448, 1530, 1609, 1646, 1763, 2711, 3084, 3169, 3171, 3189, 3193, 3301
Zero-point energy: 78.8 kcal/mol
Entropy at 298.15 K (vibrations below 60 cm^-1 counted as 60): 397.8 J/(mol K)
Rotational constants (GHz): 2.739, 0.623, 0.584